Geometry and vibrations, calculated (gas phase, Å, at the energy minimum):

c1cc2conc2c2c1CCN2, C9H8N2O

20
c1cc2conc2c2c1CCN2 C9H8N2O
H 0.47 3.19 -0.73
N -0.49 -1.92 0.37
H -0.60 -2.67 2.36
C -0.13 -0.51 2.24
H -0.18 -2.67 -0.23
H 0.40 2.29 1.56
O -0.18 0.11 -3.53
C -0.01 -1.97 1.77
H 1.04 -2.28 1.80
C 0.24 1.63 0.72
N -0.32 -0.84 -2.53
C 0.06 1.31 -3.00
H 0.61 -0.26 2.99
C 0.29 2.14 -0.55
H -1.12 -0.33 2.67
C -0.17 -0.16 -1.41
C 0.02 0.24 0.94
C 0.08 1.23 -1.64
C -0.20 -0.64 -0.08
H 0.19 2.12 -3.71

Harmonic vibrations (cm^-1): 123, 146, 228, 254, 290, 314, 458, 476, 541, 551, 595, 610, 612, 667, 739, 771, 776, 821, 841, 888, 911, 938, 954, 960, 1011, 1060, 1082, 1115, 1151, 1187, 1192, 1219, 1269, 1289, 1318, 1339, 1356, 1421, 1435, 1461, 1491, 1501, 1524, 1577, 1608, 1692, 3011, 3033, 3105, 3120, 3184, 3211, 3274, 3587
Zero-point energy: 99.1 kcal/mol
Entropy at 298.15 K (vibrations below 60 cm^-1 counted as 60): 377.2 J/(mol K)
Rotational constants (GHz): 2.050, 0.821, 0.593

CS(=O)(=O)CC#CC(F)F, C5H6F2O2S

16
CS(=O)(=O)CC#CC(F)F C5H6F2O2S
C -0.25 0.99 -0.25
H 1.43 -2.64 0.88
H 1.18 1.88 1.03
F -2.84 1.68 -2.33
O 0.40 -0.46 2.38
C -2.69 0.80 -1.31
S 1.41 -0.39 1.38
C -1.34 0.90 -0.75
H 1.92 -1.66 -0.54
C 1.21 -1.75 0.28
O 2.79 -0.29 1.74
C 1.07 1.04 0.35
F -2.89 -0.44 -1.80
H 0.19 -1.78 -0.08
H -3.46 1.01 -0.57
H 1.86 1.09 -0.41

Harmonic vibrations (cm^-1): 13, 46, 52, 138, 142, 197, 254, 274, 325, 346, 373, 463, 476, 526, 557, 625, 699, 782, 861, 898, 975, 988, 1096, 1109, 1168, 1192, 1202, 1282, 1355, 1381, 1394, 1414, 1444, 1461, 1464, 2333, 3064, 3070, 3116, 3130, 3170, 3180
Zero-point energy: 68.7 kcal/mol
Entropy at 298.15 K (vibrations below 60 cm^-1 counted as 60): 436.8 J/(mol K)
Rotational constants (GHz): 2.866, 0.458, 0.435